## Computed bond dissociation enthalpies (gas phase, 298.15 K, ±0.02 eV)

### CC(=O)ONCS(C)=O

bond: radicals formed, bond dissociation enthalpy (eV)
C-H: [CH2]S(=O)CNOC(C)=O + hydrogen atom ([H]), 4.363
C-H: [CH2]C(=O)ONCS(C)=O + hydrogen atom ([H]), 4.281
C-H: CC(=O)ON[CH]S(C)=O + hydrogen atom ([H]), 4.198
C-C: methyl radical ([CH3]) + CS(=O)CNO[C]=O, 4.068
N-H: CC(=O)O[N]CS(C)=O + hydrogen atom ([H]), 3.802
C-N: CC(=O)O[NH] + [CH2]S(C)=O, 3.213
C-O: acetyl radical (C[C]=O) + CS(=O)CN[O], 2.954
C-S: CC(=O)ONC[S]=O + methyl radical ([CH3]), 2.373
N-O: CC([O])=O + CS(=O)C[NH], 2.363
C-S: [CH2]NOC(C)=O + C[S]=O, 2.133

### CC(=O)ONC[SiH3]

C-H: [CH2]C(=O)ONC[SiH3] + hydrogen atom ([H]), 4.278
C-C: methyl radical ([CH3]) + O=[C]ONC[SiH3], 4.075
Si-H: CC(=O)ONC[SiH2] + hydrogen atom ([H]), 4.014
C-H: CC(=O)ON[CH][SiH3] + hydrogen atom ([H]), 3.918
N-H: CC(=O)O[N]C[SiH3] + hydrogen atom ([H]), 3.718
C-Si: [CH2]NOC(C)=O + [SiH3], 3.473
C-N: CC(=O)O[NH] + [CH2][SiH3], 3.054
C-O: acetyl radical (C[C]=O) + [O]NC[SiH3], 2.965
N-O: CC([O])=O + [NH]C[SiH3], 2.348

### CC(=O)ONCc1ccc(C#N)cc1

C-C: CC(=O)ONCc1cc[c]cc1 + [C]#N, 5.797
C-H: CC(=O)ONCc1c[c]c(C#N)cc1 + hydrogen atom ([H]), 4.957
C-H: CC(=O)ONCc1[c]cc(C#N)cc1 + hydrogen atom ([H]), 4.919
C-C: [CH2]NOC(C)=O + N#Cc1cc[c]cc1, 4.318
C-H: [CH2]C(=O)ONCc1ccc(C#N)cc1 + hydrogen atom ([H]), 4.278
C-C: methyl radical ([CH3]) + N#Cc1ccc(CNO[C]=O)cc1, 4.130
N-H: CC(=O)O[N]Cc1ccc(C#N)cc1 + hydrogen atom ([H]), 3.843
C-H: CC(=O)ON[CH]c1ccc(C#N)cc1 + hydrogen atom ([H]), 3.681
C-O: acetyl radical (C[C]=O) + N#Cc1ccc(CN[O])cc1, 3.042
C-N: CC(=O)O[NH] + [CH2]c1ccc(C#N)cc1, 2.701
N-O: CC([O])=O + N#Cc1ccc(C[NH])cc1, 2.474

### CC(=O)ONCc1ccc(Cl)cc1

C-H: CC(=O)ONCc1c[c]c(Cl)cc1 + hydrogen atom ([H]), 4.959
C-H: CC(=O)ONCc1[c]cc(Cl)cc1 + hydrogen atom ([H]), 4.896
C-C: [CH2]NOC(C)=O + Clc1cc[c]cc1, 4.335
C-H: [CH2]C(=O)ONCc1ccc(Cl)cc1 + hydrogen atom ([H]), 4.286
C-Cl: CC(=O)ONCc1cc[c]cc1 + chlorine atom ([Cl]), 4.209
C-C: methyl radical ([CH3]) + O=[C]ONCc1ccc(Cl)cc1, 4.121
N-H: CC(=O)O[N]Cc1ccc(Cl)cc1 + hydrogen atom ([H]), 3.842
C-H: CC(=O)ON[CH]c1ccc(Cl)cc1 + hydrogen atom ([H]), 3.730
C-O: acetyl radical (C[C]=O) + [O]NCc1ccc(Cl)cc1, 3.042
C-N: CC(=O)O[NH] + [CH2]c1ccc(Cl)cc1, 2.738
N-O: CC([O])=O + [NH]Cc1ccc(Cl)cc1, 2.498